**Conformers (calculated, gas phase, atoms numbered as in the SMILES, hydrogens last, ±0.1 kcal/mol)**

**COC(=O)[C@]1(N)CC[C@@H](OC)[C@H]1P(C)C**

conformer: shape, relative energy (kcal/mol)
- 1: C1-O2-C3-O4 -1°; O2-C3-C5-N6 162°; C3-C5-N6-H19 42°; C8-C9-O10-C11 -77°; C9-C12-P13-C14 -56°, 0.00
- 2: C1-O2-C3-O4 1°; O2-C3-C5-N6 34°; C3-C5-N6-H19 -61°; C8-C9-O10-C11 -77°; C9-C12-P13-C14 -69°, 0.42
- 3: C1-O2-C3-O4 0°; O2-C3-C5-N6 -18°; C3-C5-N6-H19 53°; C8-C9-O10-C11 -77°; C9-C12-P13-C14 -156°, 0.47
- 4: C1-O2-C3-O4 0°; O2-C3-C5-N6 -164°; C3-C5-N6-H19 -168°; C8-C9-O10-C11 -150°; C9-C12-P13-C14 -78°, 0.76

**COC(=O)[C@]1(N)CC[C@@H](OC)[C@@H]1P(C)C**

- 1: C1-O2-C3-O4 0°; O2-C3-C5-N6 32°; C3-C5-N6-H19 -53°; C8-C9-O10-C11 -76°; C9-C12-P13-C14 89°, 0.00
- 2: C1-O2-C3-O4 -6°; O2-C3-C5-N6 169°; C3-C5-N6-H19 -76°; C8-C9-O10-C11 -77°; C9-C12-P13-C14 68°, 0.16
- 3: C1-O2-C3-O4 -1°; O2-C3-C5-N6 -156°; C3-C5-N6-H19 65°; C8-C9-O10-C11 -75°; C9-C12-P13-C14 -8°, 0.69
- 4: C1-O2-C3-O4 4°; O2-C3-C5-N6 -40°; C3-C5-N6-H19 57°; C8-C9-O10-C11 -79°; C9-C12-P13-C14 63°, 0.95
- 5: C1-O2-C3-O4 0°; O2-C3-C5-N6 30°; C3-C5-N6-H19 60°; C8-C9-O10-C11 -174°; C9-C12-P13-C14 94°, 2.71